Calculated binding of pairs of molecules (isolated molecules, best geometry found, against the relaxed molecules far apart, from a machine-learned potential, ±0.4 kJ/mol):

pair: binding energy (kJ/mol) | closest contact
formamide, NC=O with isobutane, CC(C)C: 11.2 | H···H 2.29 Å
C/C(O)=C/CO with hydrogen chloride, Cl: 15.1 | O···H 1.77 Å
CCN(C)C with hydrogen sulfide, S: 21.4 | N···H 2.07 Å
methanol, CO with nitromethane, C[N+](=O)[O-]: 23.9 | H···O 2.42 Å